## Bond dissociation enthalpy by substituent (calculated, isolated molecules, 298.15 K, from a machine-learned potential, ±0.6 kcal/mol)

substituent: molecule | product | bond dissociation enthalpy (kcal/mol)
4-chlorophenyl: CC(=O)OCCc1ccc(Cl)cc1 | CC(=O)OC[CH]c1ccc(Cl)cc1 + [H] | 89.2
fluoro: CC(=O)OCCF | CC(=O)OC[CH]F + [H] | 99.4
dimethoxyphosphoryloxy: COP(=O)(OC)OCCOC(C)=O | COP(=O)(OC)O[CH]COC(C)=O + [H] | 100.8
cyanomethyl: CC(=O)OCCCC#N | CC(=O)OC[CH]CC#N + [H] | 101.5
H: CCOC(C)=O (ethyl acetate) | [CH2]COC(C)=O + [H] | 102.9